Calculated geometry and vibrations of COC(=O)O/N=C\n1nnc([N+](=O)[O-])c1B(O)OC(C)=O, C7H8BN5O8 (isolated molecules, Å, at the energy minimum)

29
C7H8BN5O8
C 3.0752 -0.1773 -2.1070
O 2.0596 0.1619 -1.1476
C 2.5376 0.4794 0.0480
O 3.6717 0.5662 0.3872
O 1.4273 0.6737 0.8322
N 1.7916 1.1127 2.1098
C 0.7960 1.0997 2.9004
N -0.5270 0.6983 2.6826
N -1.3961 1.0620 3.6883
N -2.5619 0.6258 3.3777
C -2.4513 -0.0199 2.1941
N -3.5635 -0.6657 1.5502
O -4.6675 -0.5534 2.0418
O -3.2857 -1.2903 0.5276
C -1.1701 -0.0018 1.7077
B -0.6507 -0.6993 0.3874
O -0.0558 -1.8913 0.4721
O -0.9367 -0.0141 -0.7876
C -0.6559 -0.5215 -2.0099
C -1.0018 0.4445 -3.0933
O -0.1800 -1.6172 -2.1830
H 3.6949 0.6906 -2.3126
H 2.5341 -0.4915 -2.9914
H 3.6907 -0.9861 -1.7250
H 0.9620 1.4702 3.8998
H 0.1165 -2.2300 -0.4208
H -0.3713 1.3261 -2.9864
H -2.0352 0.7634 -2.9798
H -0.8467 -0.0150 -4.0625

Harmonic vibrations (cm^-1): 17, 29, 38, 62, 69, 81, 88, 112, 118, 123, 128, 142, 148, 175, 186, 213, 236, 254, 276, 322, 344, 350, 416, 425, 496, 533, 560, 581, 588, 602, 652, 684, 698, 734, 760, 782, 786, 794, 834, 876, 883, 914, 952, 983, 1006, 1056, 1073, 1076, 1092, 1117, 1183, 1190, 1228, 1254, 1288, 1310, 1340, 1350, 1358, 1411, 1432, 1438, 1457, 1477, 1483, 1486, 1498, 1509, 1587, 1627, 1720, 1787, 1878, 3064, 3073, 3140, 3163, 3185, 3190, 3242, 3668
Zero-point energy: 5.237 eV
Entropy at 298.15 K (vibrations below 60 cm^-1 counted as 60): 621.6 J/(mol K)
Rotational constants (GHz): 0.471, 0.264, 0.185